Heats of reaction, computed (gas phase, 298.15 K, from a machine-learned potential, ±0.5 kcal/mol)

reaction: type; heat of reaction (kcal/mol)
CCCc1cocn1 -> c1nc(C2CC2)co1 + [H][H] (hydrogen): reverse of the opening of the three-membered ring with hydrogen; 36.9
O=[N+]([O-])c1nc(C2CC2)co1 + O (water) -> c1nc(C2CC2)co1 + O[N+](=O)[O-] (nitric acid): reverse of the nitration of the aromatic ring with nitric acid; 21.5
NO (hydroxylamine) + O=C(O)CCF -> O=C(CCF)NO + O (water): reverse of the hydrolysis of the C(=O)-N bond; -3.2
O=C(CC(F)Cl)NO + Cl (hydrogen chloride) -> O=C(CCF)NO + ClCl (chlorine): reverse of the chlorination of a saturated carbon; 30.1